## Conformers, computed (gas phase, atoms numbered as in the SMILES, hydrogens last, ±0.4 kJ/mol)

### C/N=C(\CP(C)C)c1ccc(C)cc1

conformer: shape, ΔE (kJ/mol)
1: N2-C3-C4-P5 -84°; C3-C4-P5-C6 -72°; N2-C3-C8-C9 -154°, 0.0
2: N2-C3-C4-P5 -83°; C3-C4-P5-C6 -72°; N2-C3-C8-C9 24°, 0.0
3: N2-C3-C4-P5 92°; C3-C4-P5-C6 54°; N2-C3-C8-C9 155°, 0.6
4: N2-C3-C4-P5 -97°; C3-C4-P5-C6 -60°; N2-C3-C8-C9 -151°, 1.8
5: N2-C3-C4-P5 -110°; C3-C4-P5-C6 168°; N2-C3-C8-C9 -173°, 2.2

### C/N=C(\CP(C)C)c1ccc(Cl)cc1

1: N2-C3-C4-P5 -84°; C3-C4-P5-C6 -173°; N2-C3-C8-C9 25°, 0.0
2: N2-C3-C4-P5 -93°; C3-C4-P5-C6 -55°; N2-C3-C8-C9 -155°, 0.8
3: N2-C3-C4-P5 -110°; C3-C4-P5-C6 67°; N2-C3-C8-C9 7°, 1.4
4: N2-C3-C4-P5 -96°; C3-C4-P5-C6 -56°; N2-C3-C8-C9 -154°, 1.9

### C/N=C(/CS(C)(=O)=O)C(C)=O

1: N2-C3-C4-S5 110°; C3-C4-S5-C6 -59°; N2-C3-C9-C10 140°, 0.0
2: N2-C3-C4-S5 -127°; C3-C4-S5-C6 -107°; N2-C3-C9-C10 49°, 4.9
3: N2-C3-C4-S5 -110°; C3-C4-S5-C6 -171°; N2-C3-C9-C10 67°, 5.5
4: N2-C3-C4-S5 -108°; C3-C4-S5-C6 -164°; N2-C3-C9-C10 61°, 5.8

### C/N=C(\CS(C)(=O)=O)C(C)C

1: N2-C3-C4-S5 -97°; C3-C4-S5-C6 62°; N2-C3-C9-C10 -95°, 0.0
2: N2-C3-C4-S5 81°; C3-C4-S5-C6 55°; N2-C3-C9-C10 99°, 2.5
3: N2-C3-C4-S5 95°; C3-C4-S5-C6 180°; N2-C3-C9-C10 99°, 3.4
4: N2-C3-C4-S5 -79°; C3-C4-S5-C6 -175°; N2-C3-C9-C10 -105°, 9.8
5: N2-C3-C4-S5 -106°; C3-C4-S5-C6 48°; N2-C3-C9-C10 -149°, 10.3

### C/N=C(\CS(C)(=O)=O)OC(C)=O

1: N2-C3-C4-S5 -112°; C3-C4-S5-C6 56°; N2-C3-O9-C10 73°; C3-O9-C10-C11 176°, 0.0
2: N2-C3-C4-S5 83°; C3-C4-S5-C6 60°; N2-C3-O9-C10 111°; C3-O9-C10-C11 -177°, 1.4
3: N2-C3-C4-S5 -115°; C3-C4-S5-C6 175°; N2-C3-O9-C10 -134°; C3-O9-C10-C11 -168°, 7.1
4: N2-C3-C4-S5 89°; C3-C4-S5-C6 -179°; N2-C3-O9-C10 119°; C3-O9-C10-C11 178°, 7.3

### C/N=C(/CS(C)(=O)=O)OC(F)(F)F

1: N2-C3-C4-S5 -84°; C3-C4-S5-C6 74°; N2-C3-O9-C10 -153°; C3-O9-C10-F11 -74°, 0.0
2: N2-C3-C4-S5 -84°; C3-C4-S5-C6 71°; N2-C3-O9-C10 -98°; C3-O9-C10-F11 -63°, 2.4
3: N2-C3-C4-S5 -98°; C3-C4-S5-C6 64°; N2-C3-O9-C10 65°; C3-O9-C10-F11 6°, 6.1